Geometry, computed (gas phase, Å, at the energy minimum)

22
C7H11FO2S
H -0.9077 -1.8922 1.9041
H -3.2275 -1.3294 1.3585
H -2.7294 -0.9283 -0.3743
H 2.1991 0.5869 1.0035
C 0.3049 1.2195 0.3642
O 2.1568 2.9321 1.0965
S 0.7233 2.9020 0.7229
C -2.4458 -1.2589 0.6171
H -0.3452 -0.9424 -0.9698
H 0.8587 4.5637 -0.9455
H -0.7098 1.0295 0.0494
C 0.2429 -2.9498 -0.5659
H 0.6692 -3.5333 0.2498
F 1.1609 -2.9088 -1.5952
H -0.3800 3.3444 -1.3512
C 1.2304 0.2915 0.6241
C 0.6276 3.5015 -0.9695
C -1.1848 -1.5693 0.9073
H 1.3615 2.9584 -1.5606
C -0.0728 -1.5473 -0.0994
O 1.1320 -1.0433 0.4675
H -0.6645 -3.4264 -0.9333

Structure: C=C[C@H](CF)O/C=C/[S@](C)=O

22
C7H11FO2S
H 3.4237 2.2069 3.0380
C 0.5451 0.2322 0.0929
O -0.2830 0.3783 -0.9637
H -3.3174 -0.4426 -1.9868
H -1.9273 0.2208 -2.8900
C -1.4830 -0.4003 -0.8869
O 1.9021 -0.2371 2.5336
H 2.1737 1.3777 -0.6755
H 1.8026 2.5276 2.3458
H -1.2209 -3.8449 -0.4981
H -0.7410 -2.0701 -2.1144
F -2.7971 1.4511 -1.5622
H 3.2796 2.8193 1.3677
H -1.9280 -0.2796 0.1047
H 0.1983 -0.3657 0.9288
C 2.8181 2.2000 2.1351
C -1.4456 -2.8120 -0.2779
C 1.7477 0.8038 0.1353
H -1.8780 -2.5921 0.6894
C -2.4209 0.1719 -1.9196
S 2.7455 0.4985 1.5599
C -1.1941 -1.8437 -1.1559

Structure: C=C[C@H](CF)O/C=C/[S@@](C)=O

17
C6H9ClSi
H 0.0981 1.8960 1.7762
C -1.0643 0.1948 -0.0454
H -0.5288 1.4507 -1.7828
C -0.5535 -1.0255 0.6440
C 1.0463 0.1429 -1.3688
Si -1.2328 1.5925 1.2196
C 1.6152 -0.9723 -0.5612
H -1.2005 -1.4896 1.3784
H -2.1438 1.1701 2.3025
H 1.6638 0.5248 -2.1699
H -2.0764 0.0180 -0.4254
C -0.1714 0.6457 -1.1522
H 2.5566 -0.6875 -0.0949
Cl 2.1217 -2.3087 -1.6974
H -1.7845 2.7924 0.5586
H 0.9920 -2.4080 0.9832
C 0.6622 -1.5362 0.4354

Structure: [SiH3][C@@H]1C=C[C@@H](Cl)C=C1

21
C9H7BrF4
H 3.3394 -0.6709 -0.6305
C -1.7292 -0.9845 -2.1131
C -1.0434 1.9347 1.8970
H 2.8079 -1.9923 0.3921
H 1.4502 0.8610 1.8244
C -0.8278 -0.4811 -1.0275
Br 1.1693 -2.1579 -2.1206
C -1.2796 0.4453 -0.0977
H 3.2375 -0.4391 1.1196
C 1.3458 -0.4426 0.1306
C 0.4975 -0.9005 -0.8787
C -0.4836 0.9365 0.9261
F -2.5413 0.8854 -0.1904
C 2.7637 -0.9116 0.2626
H -2.7097 -0.5260 -2.0404
F -0.1316 2.2969 2.8047
F -2.0912 1.4427 2.5650
F -1.4532 3.0488 1.2833
H -1.8385 -2.0658 -2.0436
H -1.3063 -0.7634 -3.0920
C 0.8239 0.4845 1.0291

Structure: Cc1cc(C(F)(F)F)c(F)c(C)c1Br

44
C15H28S
H 3.6063 -1.1153 -1.8267
C 1.1194 -0.4953 -2.7601
C 0.4256 0.1436 -0.3819
H -1.4369 -1.4978 0.5960
C -1.8215 -0.4823 0.7300
H 3.1532 -0.4335 1.6523
H -0.7877 2.1041 1.8402
H -0.3023 -1.5425 -1.5343
H 1.3524 -1.3627 -3.3825
C -4.0023 0.8364 0.5558
H 4.4098 0.3884 -2.1894
H -1.2365 1.4828 0.0619
H -1.5366 0.3401 -1.2093
C -1.0744 0.4448 -0.2218
S -1.5242 -0.0790 2.5042
H 1.3483 -1.7178 -1.0225
C -4.0372 -1.5559 1.3104
H 2.7736 -1.5223 0.3570
H -3.5632 1.5669 -0.1231
C 3.4886 -0.0279 -1.7776
H -3.5841 -2.5420 1.2023
C -3.3301 -0.5256 0.4383
H -5.0622 0.7536 0.3153
H 0.8715 1.0534 -0.7917
C 1.0586 0.9379 1.9756
H 1.6227 0.6050 2.8492
H 2.7395 0.5018 -3.7167
H 3.0750 1.4417 -0.2431
H -3.9874 -1.2724 2.3623
C 0.6319 -0.9906 -1.4023
H 1.5502 1.8477 1.6143
C 1.1705 -0.1641 0.9209
C 2.6591 -0.4859 0.6794
H 2.0518 1.4321 -2.4210
H 4.4660 0.4394 0.0506
H 0.3138 0.0404 -3.2702
C -0.3584 1.3003 2.4327
H 0.7218 -1.0611 1.3603
C 3.4330 0.4092 -0.3008
C 2.3479 0.4182 -2.7011
H -5.0888 -1.6332 1.0356
H -0.3342 1.6603 3.4615
H -3.9128 1.2164 1.5734
H -3.4096 -0.8570 -0.6037

Structure: CC(C)[C@H]1C[C@@H]2CCCCCC[C@H]2CCS1

16
C4H9N3
N 0.4744 -1.0493 -0.9044
H 1.2522 1.2477 0.0808
H -1.5140 1.6469 -1.1822
N 0.1439 -2.2306 -1.0023
N -0.0987 -3.3262 -1.1815
H -0.1203 -0.3923 2.3951
C 0.3610 -0.9001 1.5600
H 1.4376 -0.7515 1.6348
H -0.0476 1.2289 -2.0671
C -0.1524 -0.3420 0.2442
C -0.4271 1.7368 -1.1827
H -1.2367 -0.4832 0.1805
H 0.1519 -1.9663 1.6472
H -0.2116 1.6547 0.9609
H -0.1790 2.7936 -1.2630
C 0.1663 1.1329 0.0797

Structure: CC[C@H](C)N=[N+]=[N-]